# Tautomers (computed, gas phase, 298.15 K, ±1.7 to 4 kJ/mol)

| tautomer A | tautomer B | ΔH (A to B) (kJ/mol) | ΔG (A to B) (kJ/mol) |
| --- | --- | --- | --- |
| CCCOc1nnn[nH]1 | CCCOc1nn[nH]n1 | -1.0 | -0.6 |
| CCCSc1ccnc(CCC(F)F)n1 | CCCSC1=NC(=CCC(F)F)NC=C1 | 86.4 | 84.2 |
| CCCSc1ccnc(CCC(F)F)n1 | CCCSC1=CC=NC(=CCC(F)F)N1 | 107.6 | 104.2 |
| CCCSc1nnc(S)c(C(NS(=O)(=O)c2conn2)C(C)=O)n1 | CCCSC1=NC(C(=NS(=O)(=O)c2conn2)C(C)=O)C(S)=NN1 | 77.0 | 74.8 |
| CCCSc1nnc(S)c(C(NS(=O)(=O)c2conn2)C(C)=O)n1 | CCCSC1=NN=C(S)C(C(=NS(=O)(=O)c2conn2)C(C)=O)N1 | 96.8 | 94.2 |
| CCCSc1nnc(S)c(C(NS(=O)(=O)c2conn2)C(C)=O)n1 | CCCSc1nnc(S)c(C(NS(=O)(=O)c2conn2)=C(C)O)n1 | 12.8 | 14.7 |
| CCCSc1nnc(S)c(C(NS(=O)(=O)c2conn2)C(C)=O)n1 | CCCSC1=NNC(=S)C(=C(NS(=O)(=O)c2conn2)C(C)=O)N1 | -28.9 | -23.7 |
| CCC[Si](C)(c1nnno1)C(C=Nc1ncc(NO)s1)C(F)F | CCC[Si](C)(C(=CNc1ncc(NO)s1)C(F)F)c1nnno1 | -1.9 | -0.6 |
| CCC[Si](C)(c1nnno1)C(C=Nc1ncc(NO)s1)C(F)F | CCC[Si](C)(C(=CN=c1[nH]cc(NO)s1)C(F)F)c1nnno1 | 26.1 | 27.5 |
| CCCc1c(C)ccc(B(O)O)c1C(C)(O)C(N)=O | CCCc1c(C)ccc(B(O)O)c1C(C)(O)C(=N)O | 66.1 | 65.5 |
| CCCc1cc(NC(C)=O)ccc1SC | CCCc1cc(N=C(C)O)ccc1SC | 41.5 | 44.3 |
| CCCc1cc(NC(C)=O)ccc1SC | C=C(O)Nc1ccc(SC)c(CCC)c1 | 101.9 | 105.3 |